Computed electron affinities of radicals (isolated molecules, 298.15 K, ±1.9 kJ/mol)

radical: anion; electron affinity (kJ/mol)
[CH2]C(=O)CCC(=O)Cl: [CH2-]C(=O)CCC(=O)Cl; 219
[CH2]C(=O)NC(Br)CO: [CH2-]C(=O)NC(Br)CO; 224
CC(=O)[CH]CC(=O)Cl: CC(=O)[CH-]CC(=O)Cl; 225
CC(=O)C[CH]C(=O)Cl: CC(=O)C[CH-]C(=O)Cl; 272
CC(=O)NC(Br)C[O]: CC(=O)NC(Br)C[O-]; 285